**Bond lengths and angles of C=C/C=C(\CCO)C(=O)[Si](C)(C)C (calculated, isolated molecules, atoms numbered as in the SMILES, hydrogens last)**

bond	length (Å)
C1=C2	1.340
C2-C3	1.449
C3=C4	1.350
C4-C5	1.502
C5-C6	1.526
C6-O7	1.413
C4-C8	1.484
C8=O9	1.233
C8-Si10	1.934
Si10-C11	1.869
Si10-C12	1.857
Si10-C13	1.869

angle	value (degrees)
C1-C2-C3	122.2
C2-C3-C4	126.2
C3-C4-C5	124.2
C3-C4-C8	118.6
C5-C4-C8	117.1
C4-C5-C6	113.1
C5-C6-O7	113.0
C4-C8-O9	119.0
C4-C8-Si10	125.3
O9-C8-Si10	115.8
C8-Si10-C11	109.9
C8-Si10-C12	104.8
C8-Si10-C13	110.7
C11-Si10-C12	110.1